Reaction enthalpies from bond strengths (computed, isolated molecules, 298.15 K, bond dissociation enthalpies in kcal/mol, machine-learned potential, ±0.6 kcal/mol)

CCOC(=S)CC=O + methane, C -> acetaldehyde, CC=O + CCOC(C)=S; broken C-C in CCOC(=S)CC=O 71.5, C-H in methane, C 104.7; formed C-C in acetaldehyde, CC=O 84.4, C-H in CCOC(C)=S 91.5; ΔH 176.2 - 175.9 = 0.3 kcal/mol

CC(C=[N+]=[N-])CCS(C)(=O)=O + hydrogen chloride, Cl -> CS(=O)(=O)CCl + CC(C)C=[N+]=[N-]; broken C-C in CC(C=[N+]=[N-])CCS(C)(=O)=O 94.1, Cl-H in hydrogen chloride, Cl 103.0; formed C-Cl in CS(=O)(=O)CCl 82.4, C-H in CC(C)C=[N+]=[N-] 102.0; ΔH 197.1 - 184.4 = 12.7 kcal/mol

COC(=O)C1=CCCC1C(N)=O + hydrogen chloride, Cl -> NCl + COC(=O)C1=CCCC1C=O; broken N-C in COC(=O)C1=CCCC1C(N)=O 102.7, Cl-H in hydrogen chloride, Cl 103.0; formed N-Cl in NCl 61.3, C-H in COC(=O)C1=CCCC1C=O 90.4; ΔH 205.7 - 151.7 = 54.0 kcal/mol

CC(=O)C1CCCCC1C(F)(F)F + hydrogen peroxide, OO -> acetic acid, CC(=O)O + OC1CCCCC1C(F)(F)F; broken C-C in CC(=O)C1CCCCC1C(F)(F)F 82.0, O-O in hydrogen peroxide, OO 50.1; formed C-O in acetic acid, CC(=O)O 109.3, C-O in OC1CCCCC1C(F)(F)F 95.5; ΔH 132.1 - 204.8 = -72.7 kcal/mol